**Proton affinities (computed, isolated molecules, 298.15 K, ±0.5 kcal/mol)**

C=CCNC=CSC

| ion formed | atom | proton affinity (kcal/mol) |
| --- | --- | --- |
| C=CC[NH2+]C=CSC | N | 220.2 |
| C=CCNC=C[SH+]C | S | 212.1 |

O=[N+]([O-])c1ncno1

| ion formed | atom | proton affinity (kcal/mol) |
| --- | --- | --- |
| O=[N+]([O-])c1[nH+]cno1 | N | 179.8 |
| O=[N+]([O-])c1nc[nH+]o1 | N | 173.9 |

OCc1cnc(F)nc1

| ion formed | atom | proton affinity (kcal/mol) |
| --- | --- | --- |
| OCc1cnc(F)[nH+]c1 | N | 208.8 |
| [OH2+]Cc1cnc(F)nc1 | O | 177.6 |

CCC(C)B(O)O

| ion formed | atom | proton affinity (kcal/mol) |
| --- | --- | --- |
| CCC(C)B(O)[OH2+] | O | 185.0 |

COC(=O)C1COOC1

| ion formed | atom | proton affinity (kcal/mol) |
| --- | --- | --- |
| COC(=[OH+])C1COOC1 | O | 199.6 |
| COC(=O)C1CO[OH+]C1 | O | 184.8 |
| C[OH+]C(=O)C1COOC1 | O | 183.6 |

CC(=O)OC(F)CCO

| ion formed | atom | proton affinity (kcal/mol) |
| --- | --- | --- |
| CC(=[OH+])OC(F)CCO | O | 204.9 |